Computed geometry (isolated molecules, Å, at the energy minimum)

CC1=C[C@H](C)C1, C6H10:

16
C6H10
H -1.142 2.871 0.006
H 0.239 0.789 1.873
H -2.343 1.671 -0.436
C 0.971 -0.630 0.279
H 1.426 -2.577 -0.548
H 0.942 0.245 -1.938
C -0.126 0.175 1.050
C -1.314 1.988 -0.611
H 0.867 -2.619 1.124
C 0.735 -2.123 0.162
C 0.583 0.217 -0.917
H -0.280 -2.317 -0.187
H -0.958 -0.438 1.403
H -1.214 2.274 -1.656
C -0.362 0.905 -0.258
H 1.977 -0.431 0.653

Rotational constants (GHz): 8.926, 2.316, 2.094

CC1=C[C@H](c2ccc([N+](=O)[O-])cc2)C1, C11H11NO2:

25
C11H11NO2
O -1.780 -4.973 0.498
C -1.549 -2.329 1.028
O -0.186 -4.924 -0.967
H -2.289 -2.901 1.564
C -0.743 -2.956 0.094
N -0.916 -4.392 -0.143
C -1.374 -0.968 1.245
H 1.890 3.309 -2.068
H 2.016 1.586 1.422
C 0.228 -2.270 -0.623
C -0.410 -0.244 0.543
H 2.818 3.624 -0.594
H 0.835 -2.801 -1.339
H -1.993 -0.461 1.973
H -0.843 1.540 1.625
H -0.658 1.607 -1.402
C 1.815 3.573 -1.012
H 1.144 -0.362 -0.932
C -0.241 1.229 0.771
H -1.213 2.932 -0.351
C 1.171 1.783 0.776
C -0.457 2.156 -0.481
C 0.981 2.588 -0.279
H 1.369 4.567 -0.960
C 0.387 -0.914 -0.390

Rotational constants (GHz): 2.266, 0.299, 0.275

C[C@H]1C=C(C=O)C1, C6H8O:

15
C6H8O
C -0.092 -0.950 -0.582
C -0.742 -1.770 1.759
O -1.115 -1.465 2.872
H 1.536 0.850 -2.228
H 0.154 -1.810 -1.191
H -1.559 1.126 0.773
C -0.483 -0.803 0.698
C -0.115 0.538 -0.866
H 1.119 2.264 -1.258
C 1.207 1.178 -1.242
H -0.895 0.823 -1.574
H 1.979 0.908 -0.521
C -0.567 0.705 0.625
H -0.577 -2.827 1.485
H 0.149 1.236 1.251

Rotational constants (GHz): 8.030, 1.497, 1.372